Distorted molecules, calculated positions (Å), displacements from the relaxed shape (Å), forces (eV/Å, ±0.009) and work on the way back, half of force times distance (eV). Atoms in the order of the SMILES, hydrogens last

## OCC(O)(O)CF

atom x y z dx dy dz Fx Fy Fz work
O1 0.292 1.852 -1.058 -0.099 -0.082 -0.037 4.658 -1.446 0.385 0.178
C2 0.169 1.055 0.157 0.122 -0.186 -0.005 -3.880 2.281 -2.434 0.443
C3 -0.141 -0.315 -0.247 -0.103 -0.068 -0.112 3.898 -0.980 4.316 0.409
O4 -0.996 -0.484 -1.304 -0.066 0.007 -0.121 -1.796 -6.033 6.622 0.362
O5 1.370 -0.727 -0.428 0.097 -0.099 0.053 -2.628 1.459 -0.420 0.211
C6 -0.513 -1.094 1.143 0.006 -0.054 0.081 -0.685 -1.659 -10.483 0.382
F7 -0.295 -2.378 0.749 0.026 0.010 -0.065 0.038 -1.005 1.517 0.054
H8 1.281 1.574 -1.310 0.011 -0.060 -0.038 -3.128 1.203 0.236 0.058
H9 0.706 1.297 1.017 -0.068 -0.121 0.061 2.544 -0.285 0.610 0.051
H10 -0.738 1.420 0.537 0.190 -0.193 0.066 -2.095 0.757 0.371 0.260
H11 -0.683 0.091 -1.841 0.061 -0.085 0.013 2.679 6.219 -6.356 0.224
H12 1.163 -1.572 -0.732 -0.084 -0.006 -0.041 0.591 -2.688 -0.906 -0.002
H13 -1.469 -0.852 1.192 0.112 0.025 -0.036 -4.816 0.056 0.782 0.283
H14 -0.049 -0.669 1.843 -0.109 0.107 -0.102 4.618 2.119 5.757 0.432

Sum of the work: 3.345 eV. Energy above the relaxed shape: 3.490 eV

## C[S@@](=O)/C=C/C=C\C=C/[C@H]1CO1

atom x y z dx dy dz Fx Fy Fz work
C1 -1.781 -0.703 4.457 0.059 -0.003 -0.066 -3.335 1.265 3.174 0.205
S2 -0.416 -1.400 3.837 -0.070 0.054 -0.027 2.266 -3.659 -0.889 0.166
O3 -0.870 -2.579 2.984 -0.093 -0.042 0.033 0.527 1.709 0.632 0.050
C4 0.113 -0.082 2.880 -0.020 -0.006 0.020 0.908 1.762 -1.623 0.031
C5 0.245 -0.255 1.523 0.020 -0.022 -0.010 0.199 2.358 1.550 0.032
C6 0.683 0.840 0.617 0.024 0.021 -0.020 -1.073 -3.475 3.257 0.082
C7 0.809 0.668 -0.662 0.036 -0.048 0.044 0.405 1.136 -2.846 0.083
C8 0.533 -0.487 -1.455 0.047 -0.001 0.012 -0.728 -3.224 -0.144 0.016
C9 0.677 -0.695 -2.793 0.053 -0.046 0.001 -0.687 1.175 0.403 0.045
C10 1.031 0.309 -3.814 -0.022 -0.023 0.000 1.728 -0.026 0.789 0.019
C11 0.187 1.300 -4.364 0.073 0.005 0.040 -2.082 1.571 -2.918 0.130
O12 1.154 1.740 -3.442 0.030 0.023 0.045 -0.203 -0.808 -0.250 0.018
H13 -1.559 0.193 5.096 0.014 -0.002 0.012 -0.030 -0.741 -0.684 0.004
H14 -2.529 -0.463 3.726 -0.031 -0.003 0.035 -0.177 0.258 -0.646 0.009
H15 -2.259 -1.455 5.134 0.042 -0.024 -0.047 0.486 0.526 -0.438 -0.014
H16 0.416 0.867 3.475 0.013 0.034 0.091 -0.535 -1.692 -1.223 0.088
H17 -0.069 -1.171 1.108 -0.016 0.034 -0.032 -0.240 -1.030 -0.241 0.012
H18 0.939 1.706 1.110 0.023 -0.059 0.012 0.491 2.018 0.641 0.050
H19 1.098 1.561 -1.170 -0.007 -0.019 0.090 0.312 0.224 -0.711 0.035
H20 0.174 -1.436 -0.910 0.030 -0.085 0.004 0.579 1.628 -0.719 0.062
H21 0.372 -1.616 -3.280 -0.035 0.012 -0.076 0.137 -0.265 0.518 0.024
H22 1.837 0.023 -4.459 -0.028 0.027 -0.006 0.465 -0.256 -0.192 0.009
H23 0.241 1.643 -5.470 -0.015 0.017 -0.046 0.597 -0.585 1.850 0.052
H24 -0.863 1.328 -4.103 0.032 -0.006 -0.088 -0.009 0.131 0.710 0.032

Sum of the work: 1.238 eV. Energy above the relaxed shape: 1.220 eV

## C#C[C@@H](CN)CCCO

atom x y z dx dy dz Fx Fy Fz work
C1 -0.839 0.625 2.290 0.000 0.000 0.000 0.045 0.052 -0.109 0.000
C2 -0.443 0.753 1.155 0.000 0.000 0.000 -0.037 0.018 0.132 0.000
C3 0.122 0.912 -0.187 0.000 0.000 0.000 -0.005 -0.006 -0.020 0.000
C4 1.351 1.844 -0.106 0.000 0.000 0.000 0.011 -0.002 -0.021 0.000
N5 2.455 1.379 0.713 0.000 0.000 0.000 0.005 0.015 -0.049 0.000
C6 0.478 -0.439 -0.826 0.000 0.000 0.000 0.012 0.023 0.014 0.000
C7 -0.702 -1.204 -1.419 0.000 0.000 0.000 0.016 -0.085 0.061 0.000
C8 -1.809 -1.544 -0.433 0.000 0.000 0.000 0.607 0.359 1.199 0.000
O9 -1.295 -2.197 0.762 0.041 0.077 0.075 -3.721 -6.322 -6.925 0.579
H10 -1.214 0.523 3.278 0.000 0.000 0.000 -0.006 -0.004 0.011 0.000
H11 -0.624 1.411 -0.814 0.000 0.000 0.000 0.010 0.000 0.001 0.000
H12 1.031 2.813 0.276 0.000 0.000 0.000 -0.004 0.001 0.000 0.000
H13 1.718 2.000 -1.122 0.000 0.000 0.000 -0.006 -0.002 0.016 0.000
H14 2.817 0.501 0.366 0.000 0.000 0.000 -0.001 0.000 0.003 0.000
H15 2.140 1.216 1.660 0.000 0.000 0.000 -0.007 -0.016 0.042 0.000
H16 0.985 -1.065 -0.090 0.000 0.000 0.000 -0.021 0.000 -0.010 0.000
H17 1.198 -0.247 -1.626 0.000 0.000 0.000 -0.006 0.003 -0.011 0.000
H18 -1.140 -0.623 -2.236 0.000 0.000 0.000 -0.013 -0.022 0.003 0.000
H19 -0.326 -2.132 -1.851 0.000 0.000 0.000 0.016 -0.001 -0.020 0.000
H20 -2.546 -2.177 -0.924 0.000 0.000 0.000 0.123 -0.260 0.347 0.000
H21 -2.322 -0.637 -0.105 0.000 0.000 0.000 -0.042 0.020 -0.150 0.000
H22 -0.990 -1.633 1.314 0.000 0.000 0.000 3.023 6.232 5.487 0.000

Sum of the work: 0.579 eV. Energy above the relaxed shape: 0.514 eV

## Cc1ccc(CC(O)(O)B(O)O)cc1

atom x y z dx dy dz Fx Fy Fz work
C1 -2.526 -1.306 -3.357 0.000 0.077 -0.063 -0.279 -3.533 3.441 0.244
C2 -1.694 -1.121 -2.040 0.001 -0.031 0.037 0.353 0.573 -2.119 0.048
C3 -2.252 -0.581 -0.875 0.013 -0.040 0.057 -2.140 -0.272 -2.793 0.088
C4 -1.525 -0.366 0.215 -0.028 -0.066 0.011 3.782 -0.007 1.194 0.046
C5 -0.100 -0.607 0.258 0.034 -0.011 0.033 -4.172 -0.261 -2.864 0.117
C6 0.680 -0.282 1.396 -0.016 -0.005 -0.040 0.652 -0.135 4.114 0.087
C7 1.371 1.082 1.377 -0.006 -0.016 0.040 -1.035 -0.369 -4.849 0.091
O8 2.320 1.039 0.265 -0.039 0.073 -0.044 -3.582 -10.599 2.388 0.370
O9 0.445 2.087 0.973 -0.004 -0.021 -0.038 0.912 0.882 2.466 0.058
B10 2.004 1.432 2.684 -0.037 -0.069 -0.055 3.627 1.205 3.362 0.201
O11 3.358 1.100 3.049 0.080 0.051 -0.012 -3.561 1.270 0.551 0.113
O12 1.382 2.221 3.576 0.012 -0.040 -0.057 -0.777 0.292 -0.007 0.010
C13 0.381 -1.117 -0.940 -0.058 0.024 -0.014 5.996 -0.643 1.731 0.194
C14 -0.291 -1.322 -2.090 0.040 0.066 -0.036 -2.529 -1.550 -1.526 0.074
H15 -3.386 -0.705 -3.289 0.011 0.027 0.049 -0.939 0.989 -0.344 0.000
H16 -2.958 -2.422 -3.311 -0.077 -0.009 -0.028 1.005 2.230 -0.389 0.043
H17 -1.943 -1.183 -4.219 0.004 0.060 -0.013 0.613 0.269 -1.096 -0.016
H18 -3.302 -0.240 -0.901 0.019 0.062 0.023 0.531 -0.500 0.092 0.009
H19 -1.962 0.062 1.045 0.002 -0.055 -0.042 -0.937 0.798 1.778 0.060
H20 0.033 -0.266 2.381 -0.033 0.011 0.054 1.023 -0.176 -1.858 0.068
H21 1.440 -1.056 1.550 -0.034 -0.029 -0.028 0.061 0.193 0.124 0.006
H22 2.602 1.812 0.156 -0.066 -0.041 0.054 3.642 10.068 -1.424 0.365
H23 -0.101 1.749 0.298 0.007 -0.033 0.006 -0.930 -0.816 -1.330 -0.006
H24 3.665 0.595 2.342 -0.004 0.017 0.020 1.271 -1.353 -1.719 0.031
H25 0.558 2.583 3.210 0.008 0.008 -0.035 0.400 -0.269 0.194 0.003
H26 1.565 -1.384 -0.903 0.068 -0.021 0.032 -2.837 0.699 -0.302 0.109
H27 0.119 -1.866 -2.990 -0.014 -0.054 -0.056 -0.149 1.015 1.180 0.059

Sum of the work: 2.473 eV. Energy above the relaxed shape: 2.405 eV